# Calculated bond strengths (gas phase, 298.15 K, from a machine-learned potential, ±0.02 eV)

## COCC(C)(C)c1ccccc1

bond,radicals formed,bond dissociation enthalpy (eV)
C-C,[CH2]OC + C[C](C)c1ccccc1,3.161
C-C,COC[C](C)c1ccccc1 + [CH3] (methyl radical),3.350
C-O,[CH3] (methyl radical) + CC(C)(C[O])c1ccccc1,3.599
C-O,C[O] (methoxy radical) + [CH2]C(C)(C)c1ccccc1,3.752
C-H,CO[CH]C(C)(C)c1ccccc1 + [H] (hydrogen atom),4.152
C-H,[CH2]OCC(C)(C)c1ccccc1 + [H] (hydrogen atom),4.171
C-C,COC[C](C)C + [c]1ccccc1 (phenyl radical),4.301
C-H,[CH2]C(C)(COC)c1ccccc1 + [H] (hydrogen atom),4.417
C-H,COCC(C)(C)c1[c]cccc1 + [H] (hydrogen atom),4.818
C-H,COCC(C)(C)c1c[c]ccc1 + [H] (hydrogen atom),4.872
C-H,COCC(C)(C)c1cc[c]cc1 + [H] (hydrogen atom),4.897

## CC(C(=O)O)c1ccccc1

bond,radicals formed,bond dissociation enthalpy (eV)
C-C,[CH3] (methyl radical) + O=C(O)[CH]c1ccccc1,3.191
C-C,C[CH]c1ccccc1 + O=[C]O,3.433
C-H,C[C](C(=O)O)c1ccccc1 + [H] (hydrogen atom),3.898
C-C,C[CH]C(=O)O + [c]1ccccc1 (phenyl radical),4.095
C-H,[CH2]C(C(=O)O)c1ccccc1 + [H] (hydrogen atom),4.443
C-O,CC([C]=O)c1ccccc1 + [OH] (hydroxyl radical),4.742
O-H,CC(C([O])=O)c1ccccc1 + [H] (hydrogen atom),4.757
C-H,CC(C(=O)O)c1c[c]ccc1 + [H] (hydrogen atom),4.886
C-H,CC(C(=O)O)c1[c]cccc1 + [H] (hydrogen atom),4.894
C-H,CC(C(=O)O)c1cc[c]cc1 + [H] (hydrogen atom),4.898

## CC(C)c1cccc(C(C)C)n1

bond,radicals formed,bond dissociation enthalpy (eV)
C-C,[CH3] (methyl radical) + C[CH]c1cccc(C(C)C)n1,3.357
C-H,C[C](C)c1cccc(C(C)C)n1 + [H] (hydrogen atom),3.764
C-C,C[CH]C (isopropyl radical) + CC(C)c1ccc[c]n1,4.235
C-H,[CH2]C(C)c1cccc(C(C)C)n1 + [H] (hydrogen atom),4.437
C-H,CC(C)c1c[c]cc(C(C)C)n1 + [H] (hydrogen atom),4.837
C-H,CC(C)c1[c]ccc(C(C)C)n1 + [H] (hydrogen atom),4.903

## O=S(=O)(NCS)c1cccc(O)c1

bond,radicals formed,bond dissociation enthalpy (eV)
C-S,[CH2]NS(=O)(=O)c1cccc(O)c1 + [SH] (sulfanyl radical),3.011
N-S,O=[S](=O)c1cccc(O)c1 + [NH]CS,3.151
C-N,[NH]S(=O)(=O)c1cccc(O)c1 + [CH2]S,3.682
C-S,O=[S](=O)NCS + Oc1c[c]ccc1,3.706
S-H,O=S(=O)(NC[S])c1cccc(O)c1 + [H] (hydrogen atom),3.805
O-H,[O]c1cccc(S(=O)(=O)NCS)c1 + [H] (hydrogen atom),3.901
C-H,O=S(=O)(N[CH]S)c1cccc(O)c1 + [H] (hydrogen atom),3.985
N-H,O=S(=O)([N]CS)c1cccc(O)c1 + [H] (hydrogen atom),4.456
C-O,O=S(=O)(NCS)c1c[c]ccc1 + [OH] (hydroxyl radical),4.831
C-H,O=S(=O)(NCS)c1c[c]cc(O)c1 + [H] (hydrogen atom),4.909
C-H,O=S(=O)(NCS)c1cc[c]c(O)c1 + [H] (hydrogen atom),4.945
C-H,O=S(=O)(NCS)c1[c]c(O)ccc1 + [H] (hydrogen atom),4.990
C-H,O=S(=O)(NCS)c1[c]ccc(O)c1 + [H] (hydrogen atom),5.000

## CS(=O)(=O)c1ccc(S)[nH]1

bond,radicals formed,bond dissociation enthalpy (eV)
C-S,[CH3] (methyl radical) + O=[S](=O)c1ccc(S)[nH]1,3.144
S-H,CS(=O)(=O)c1ccc([S])[nH]1 + [H] (hydrogen atom),3.216
N-H,CS(=O)(=O)C1=CC=C(S)[N]1 + [H] (hydrogen atom),3.887
C-S,C[S](=O)=O + Sc1cc[c][nH]1,3.889
C-S,CS(=O)(=O)c1cc[c][nH]1 + [SH] (sulfanyl radical),4.116
C-H,[CH2]S(=O)(=O)c1ccc(S)[nH]1 + [H] (hydrogen atom),4.493
C-H,CS(=O)(=O)c1c[c]c(S)[nH]1 + [H] (hydrogen atom),5.215
C-H,CS(=O)(=O)c1[c]cc(S)[nH]1 + [H] (hydrogen atom),5.222

## O=C(CB(O)O)OCc1ccc(Cl)cc1

bond,radicals formed,bond dissociation enthalpy (eV)
C-O,[O]C(=O)CB(O)O + [CH2]c1ccc(Cl)cc1,3.368
C-H,O=C(CB(O)O)O[CH]c1ccc(Cl)cc1 + [H] (hydrogen atom),3.752
C-H,O=C([CH]B(O)O)OCc1ccc(Cl)cc1 + [H] (hydrogen atom),4.074
C-C,O=[C]OCc1ccc(Cl)cc1 + [CH2]B(O)O,4.091
C-Cl,O=C(CB(O)O)OCc1cc[c]cc1 + [Cl] (chlorine atom),4.206
C-O,O=[C]CB(O)O + [O]Cc1ccc(Cl)cc1,4.411
C-C,[CH2]OC(=O)CB(O)O + Clc1cc[c]cc1,4.458
C-B,[CH2]C(=O)OCc1ccc(Cl)cc1 + O[B]O,4.558
C-H,O=C(CB(O)O)OCc1[c]cc(Cl)cc1 + [H] (hydrogen atom),4.904
C-H,O=C(CB(O)O)OCc1c[c]c(Cl)cc1 + [H] (hydrogen atom),4.969
O-H,[O]B(O)CC(=O)OCc1ccc(Cl)cc1 + [H] (hydrogen atom),5.059
B-O,O=C(C[B]O)OCc1ccc(Cl)cc1 + [OH] (hydroxyl radical),6.539

## O=C(NC1CCC2OCCCCC2NO1)c1ncsn1

bond,radicals formed,bond dissociation enthalpy (eV)
N-H,O=C(NC1CCC2OCCCCC2[N]O1)c1ncsn1 + [H] (hydrogen atom),3.902
C-H,O=C(NC1CCC2OCCCC[C]2NO1)c1ncsn1 + [H] (hydrogen atom),4.053
C-H,O=C(NC1CC[C]2OCCCCC2NO1)c1ncsn1 + [H] (hydrogen atom),4.092
C-H,O=C(NC1CCC2O[CH]CCCC2NO1)c1ncsn1 + [H] (hydrogen atom),4.203
C-H,O=C(NC1CCC2OCCC[CH]C2NO1)c1ncsn1 + [H] (hydrogen atom),4.250
C-H,O=C(NC1CCC2OCC[CH]CC2NO1)c1ncsn1 + [H] (hydrogen atom),4.324
C-H,O=C(N[C]1CCC2OCCCCC2NO1)c1ncsn1 + [H] (hydrogen atom),4.353
C-H,O=C(NC1[CH]CC2OCCCCC2NO1)c1ncsn1 + [H] (hydrogen atom),4.355
C-H,O=C(NC1CCC2OC[CH]CCC2NO1)c1ncsn1 + [H] (hydrogen atom),4.415
C-H,O=C(NC1C[CH]C2OCCCCC2NO1)c1ncsn1 + [H] (hydrogen atom),4.425
C-C,O=[C]NC1CCC2OCCCCC2NO1 + [c]1ncsn1,4.427
C-N,O=[C]c1ncsn1 + [NH]C1CCC2OCCCCC2NO1,4.461
C-N,[NH]C(=O)c1ncsn1 + [CH]1CCC2OCCCCC2NO1,4.651
N-H,O=C([N]C1CCC2OCCCCC2NO1)c1ncsn1 + [H] (hydrogen atom),4.879
C-H,O=C(NC1CCC2OCCCCC2NO1)c1n[c]sn1 + [H] (hydrogen atom),4.996

## CC(=O)CC#CCC(C)C

bond,radicals formed,bond dissociation enthalpy (eV)
C-C,C[C]=O (acetyl radical) + [CH2]C#CCC(C)C,3.098
C-C,[CH2]C#CCC(C)=O + C[CH]C (isopropyl radical),3.364
C-H,CC(=O)[CH]C#CCC(C)C + [H] (hydrogen atom),3.577
C-C,[CH3] (methyl radical) + CC(C)CC#CC[C]=O,3.701
C-H,CC(=O)CC#C[CH]C(C)C + [H] (hydrogen atom),3.890
C-C,C[CH]CC#CCC(C)=O + [CH3] (methyl radical),3.899
C-H,[CH2]C(=O)CC#CCC(C)C + [H] (hydrogen atom),4.164
C-H,C[C](C)CC#CCC(C)=O + [H] (hydrogen atom),4.248
C-H,[CH2]C(C)CC#CCC(C)=O + [H] (hydrogen atom),4.428
C-C,[CH2]C(C)=O + [C]#CCC(C)C,5.118
C-C,[C]#CCC(C)=O + [CH2]C(C)C,5.470